Calculated conformers of O=S(=O)(Nc1cnncn1)c1ccccc1 (isolated molecules, atoms numbered as in the SMILES, hydrogens last, ±0.4 kJ/mol):

conformer	shape	ΔE (kJ/mol)
1	O1-S2-N4-C5 55°; S2-N4-C5-C6 -33°; O1-S2-C11-C12 -17°	0.0
2	O1-S2-N4-C5 53°; S2-N4-C5-C6 -29°; O1-S2-C11-C12 164°	0.0